Conformers, calculated (gas phase, atoms numbered as in the SMILES, hydrogens last, machine-learned potential, ±0.1 kcal/mol)

CN([C@H]1CCCNC1)S(=O)(=O)[C@]12CC[C@H]1CCC[C@]2(N)[N+](=O)[O-]:

conformer	shape	ΔE (kcal/mol)
1	C1-N2-C3-C4 -47°; C1-N2-S9-O10 -169°; N2-S9-C12-C13 -82°; C18-C19-N20-H48 -46°; C18-C19-N21-O22 -13°	0.00
2	C1-N2-C3-C4 -50°; C1-N2-S9-O10 -21°; N2-S9-C12-C13 43°; C18-C19-N20-H48 -175°; C18-C19-N21-O22 123°; hydrogen bond N20-H···O11 2.08 Å	1.40
3	C1-N2-C3-C4 -67°; C1-N2-S9-O10 -25°; N2-S9-C12-C13 -85°; C18-C19-N20-H48 -49°; C18-C19-N21-O22 -53°	1.78
4	C1-N2-C3-C4 -65°; C1-N2-S9-O10 33°; N2-S9-C12-C13 174°; C18-C19-N20-H48 -62°; C18-C19-N21-O22 122°; hydrogen bond N20-H···O11 2.12 Å	4.10
5	C1-N2-C3-C4 78°; C1-N2-S9-O10 -149°; N2-S9-C12-C13 152°; C18-C19-N20-H48 -46°; C18-C19-N21-O22 164°	7.15

CN([C@H]1CCCNCOC1)[C@H]1CCC[C@H]2COCO[C@@H]21:

conformer	shape	ΔE (kcal/mol)
1	C1-N2-C3-C4 -81°; C1-N2-C11-C12 150°; N2 on C11 equatorial; C16 on C15 equatorial; O19 on C20 equatorial; C14 on C15 equatorial; C11 on C20 equatorial	0.00
2	C1-N2-C3-C4 -83°; C1-N2-C11-C12 149°; N2 on C11 equatorial; C16 on C15 equatorial; O19 on C20 equatorial; C14 on C15 equatorial; C11 on C20 equatorial	1.90
3	C1-N2-C3-C4 -82°; C1-N2-C11-C12 -73°; N2 on C11 equatorial; C16 on C15 equatorial; O19 on C20 equatorial; C14 on C15 equatorial; C11 on C20 equatorial	2.03
4	C1-N2-C3-C4 77°; C1-N2-C11-C12 -42°; N2 on C11 equatorial; C16 on C15 equatorial; O19 on C20 equatorial; C14 on C15 equatorial; C11 on C20 equatorial	2.07
5	C1-N2-C3-C4 -80°; C1-N2-C11-C12 21°; N2 on C11 equatorial; C16 on C15 equatorial; O19 on C20 equatorial; C14 on C15 equatorial; C11 on C20 equatorial	3.30

CN([C@H]1CCCNCOC1)[C@H]1CCC[C@@H]2COCO[C@H]21:

conformer	shape	ΔE (kcal/mol)
1	C1-N2-C3-C4 -74°; C1-N2-C11-C12 62°	0.00
2	C1-N2-C3-C4 -65°; C1-N2-C11-C12 175°	0.74
3	C1-N2-C3-C4 -159°; C1-N2-C11-C12 -21°	1.07
4	C1-N2-C3-C4 -42°; C1-N2-C11-C12 78°	3.33
5	C1-N2-C3-C4 72°; C1-N2-C11-C12 -52°	3.53

CN([C@H]1CCCO1)[C@]12CCC[C@H]1OC[C@H](C(C)(C)NO)CC2:

conformer	shape	ΔE (kcal/mol)
1	C1-N2-C3-C4 -75°; C1-N2-C8-C9 -70°; C14-C15-C16-C17 167°; C15-C16-N19-O20 -180°; C16-N19-O20-H50 -123°	0.00
2	C1-N2-C3-C4 -70°; C1-N2-C8-C9 -179°; C14-C15-C16-C17 -74°; C15-C16-N19-O20 -53°; C16-N19-O20-H50 -122°	0.34
3	C1-N2-C3-C4 -68°; C1-N2-C8-C9 -177°; C14-C15-C16-C17 46°; C15-C16-N19-O20 -177°; C16-N19-O20-H50 -123°	0.90
4	C1-N2-C3-C4 -46°; C1-N2-C8-C9 -42°; C14-C15-C16-C17 42°; C15-C16-N19-O20 60°; C16-N19-O20-H50 121°	3.17
5	C1-N2-C3-C4 -70°; C1-N2-C8-C9 161°; C14-C15-C16-C17 163°; C15-C16-N19-O20 67°; C16-N19-O20-H50 -127°	3.56

CN([C@H]1CCCO1)[C@]12CCC[C@@H]1OC[C@@H](C(C)(C)NO)CC2:

conformer	shape	ΔE (kcal/mol)
1	C1-N2-C3-C4 -68°; C1-N2-C8-C9 159°; C14-C15-C16-C17 75°; C15-C16-N19-O20 176°; C16-N19-O20-H50 124°	0.00
2	C1-N2-C3-C4 -50°; C1-N2-C8-C9 -179°; C14-C15-C16-C17 75°; C15-C16-N19-O20 175°; C16-N19-O20-H50 124°	0.88
3	C1-N2-C3-C4 -76°; C1-N2-C8-C9 158°; C14-C15-C16-C17 -72°; C15-C16-N19-O20 70°; C16-N19-O20-H50 -128°	1.34
4	C1-N2-C3-C4 -72°; C1-N2-C8-C9 147°; C14-C15-C16-C17 74°; C15-C16-N19-O20 174°; C16-N19-O20-H50 124°	2.08
5	C1-N2-C3-C4 -50°; C1-N2-C8-C9 -180°; C14-C15-C16-C17 -160°; C15-C16-N19-O20 73°; C16-N19-O20-H50 122°	2.79

CN([C@H]1CCCO1)[C@@H]1NCCC[C@H]1SCC(N)=O:

conformer	shape	ΔE (kcal/mol)
1	C1-N2-C3-C4 -50°; C1-N2-C8-N9 46°; C12-C13-S14-C15 -178°; C13-S14-C15-C16 46°; S14-C15-C16-N17 -156°; N2 on C8 equatorial; S14 on C13 equatorial; hydrogen bond N17-H···O7 2.17 Å	0.00
2	C1-N2-C3-C4 64°; C1-N2-C8-N9 42°; C12-C13-S14-C15 -103°; C13-S14-C15-C16 -75°; S14-C15-C16-N17 -7°; N2 on C8 equatorial; S14 on C13 equatorial; hydrogen bond N17-H···N2 2.17 Å	0.01
3	C1-N2-C3-C4 -50°; C1-N2-C8-N9 61°; C12-C13-S14-C15 -132°; C13-S14-C15-C16 -89°; S14-C15-C16-N17 -20°; N2 on C8 equatorial; S14 on C13 equatorial	0.74
4	C1-N2-C3-C4 163°; C1-N2-C8-N9 42°; C12-C13-S14-C15 20°; C13-S14-C15-C16 68°; S14-C15-C16-N17 -168°; N2 on C8 equatorial; S14 on C13 equatorial; hydrogen bond N9-H···O7 2.27 Å	1.00
5	C1-N2-C3-C4 -52°; C1-N2-C8-N9 68°; C12-C13-S14-C15 88°; C13-S14-C15-C16 -64°; S14-C15-C16-N17 -62°; N2 on C8 equatorial; S14 on C13 equatorial	1.64